Proton affinities, computed (gas phase, 298.15 K, ±0.02 eV)

COCC1=CCCC1c1ccc(C#N)cc1:

ion formed: atom | proton affinity (eV)
C[OH+]CC1=CCCC1c1ccc(C#N)cc1: O | 8.746
COCC1=CCCC1c1ccc(C#[NH+])cc1: N | 8.707

CN(C)c1ccc(C=O)s1:

CN(C)c1ccc(C=[OH+])s1: O | 9.860
C[NH+](C)c1ccc(C=O)s1: N | 9.184

COCC=CCNC(C)=O:

COCC=CCNC(C)=[OH+]: O | 9.928

COc1csc(C2CC2)n1:

COc1csc(C2CC2)[nH+]1: N | 9.726
C[OH+]c1csc(C2CC2)n1: O | 8.154